## Bonds broken and formed (calculated, isolated molecules, 298.15 K, bond dissociation enthalpies in kJ/mol, ±2 kJ/mol)

COC(C)CCC(C)C + [H][H] (hydrogen) -> CCCCC(C)OC + C (methane); broken C-C in COC(C)CCC(C)C 368.5, H-H in [H][H] (hydrogen) 435.4; formed C-H in CCCCC(C)OC 413.3, C-H in C (methane) 438.0; ΔH 803.9 - 851.3 = -47.4 kJ/mol